**Computed conformers (gas phase, atoms numbered as in the SMILES, hydrogens last, ±0.4 kJ/mol)**

CN(C)[C@@](S)(Cl)C(=O)N[C@@H]1CC[C@](F)(Cl)N1:

conformer	shape	energy above the lowest (kJ/mol)
1	C1-N2-C4-S5 -55°; N2-C4-S5-H23 -66°; N2-C4-C7-O8 54°; C4-C7-N9-C10 -173°; C7-N9-C10-C11 -80°	0.0
2	C1-N2-C4-S5 172°; N2-C4-S5-H23 -66°; N2-C4-C7-O8 57°; C4-C7-N9-C10 176°; C7-N9-C10-C11 51°	4.8
3	C1-N2-C4-S5 -61°; N2-C4-S5-H23 -141°; N2-C4-C7-O8 144°; C4-C7-N9-C10 -171°; C7-N9-C10-C11 -80°	9.0

CN(C)[C@@](S)(Cl)C(=O)N[C@H]1CC[C@](F)(Cl)N1:

conformer	shape	energy above the lowest (kJ/mol)
1	C1-N2-C4-S5 -55°; N2-C4-S5-H23 -66°; N2-C4-C7-O8 55°; C4-C7-N9-C10 -177°; C7-N9-C10-C11 138°	0.0
2	C1-N2-C4-S5 -60°; N2-C4-S5-H23 -136°; N2-C4-C7-O8 138°; C4-C7-N9-C10 172°; C7-N9-C10-C11 177°	5.7
3	C1-N2-C4-S5 -178°; N2-C4-S5-H23 -176°; N2-C4-C7-O8 -155°; C4-C7-N9-C10 165°; C7-N9-C10-C11 136°	6.8
4	C1-N2-C4-S5 63°; N2-C4-S5-H23 -143°; N2-C4-C7-O8 147°; C4-C7-N9-C10 -168°; C7-N9-C10-C11 95°	7.5
5	C1-N2-C4-S5 -52°; N2-C4-S5-H23 -57°; N2-C4-C7-O8 -141°; C4-C7-N9-C10 178°; C7-N9-C10-C11 91°	9.5

O=C(O)[C@@H](NC1CCC1)[C@@H]1CO1:

conformer	shape	energy above the lowest (kJ/mol)
1	O1-C2-O3-H13 -179°; O1-C2-C4-N5 165°; C2-C4-N5-C6 -87°; C4-N5-C6-C7 -68°; C2-C4-C10-C11 -88°; hydrogen bond O3-H···N5 1.92 Å; hydrogen bond N5-H···O12 2.22 Å	0.0
2	O1-C2-O3-H13 -178°; O1-C2-C4-N5 166°; C2-C4-N5-C6 -92°; C4-N5-C6-C7 53°; C2-C4-C10-C11 -85°; hydrogen bond O3-H···N5 1.92 Å; hydrogen bond N5-H···O12 2.18 Å	5.4
3	O1-C2-O3-H13 -179°; O1-C2-C4-N5 166°; C2-C4-N5-C6 -90°; C4-N5-C6-C7 -72°; C2-C4-C10-C11 -86°; hydrogen bond O3-H···N5 1.91 Å; hydrogen bond N5-H···O12 2.20 Å	7.6
4	O1-C2-O3-H13 0°; O1-C2-C4-N5 9°; C2-C4-N5-C6 -143°; C4-N5-C6-C7 174°; C2-C4-C10-C11 -95°; hydrogen bond N5-H···O1 2.20 Å	9.3
5	O1-C2-O3-H13 179°; O1-C2-C4-N5 -172°; C2-C4-N5-C6 -139°; C4-N5-C6-C7 177°; C2-C4-C10-C11 -85°; hydrogen bond O3-H···N5 1.89 Å	10.9